A relaxed molecule, calculated positions (bohr). Atoms in the order of the SMILES, hydrogens last

CN(C)[C@H]1COC(=O)[C@@H]1CCl:

Double bond: C7=O8

atom x y z
C1 0.653 4.068 2.192
N2 1.159 2.187 0.248
C3 3.693 1.179 0.602
C4 -0.743 0.201 0.350
C5 -3.375 1.280 -0.221
O6 -4.750 -0.639 -1.543
C7 -3.163 -2.389 -2.493
O8 -3.855 -4.113 -3.779
C9 -0.461 -1.811 -1.694
C10 0.909 -4.249 -1.066
Cl11 -0.373 -5.741 1.677
H12 -1.184 4.940 1.890
H13 0.687 3.251 4.105
H14 2.079 5.546 2.088
H15 5.029 2.743 0.639
H16 4.205 -0.045 -0.966
H17 3.884 0.111 2.377
H18 -0.766 -0.721 2.214
H19 -4.457 1.755 1.458
H20 -3.206 2.933 -1.439
H21 0.466 -0.962 -3.338
H22 0.672 -5.577 -2.611
H23 2.900 -3.948 -0.691